# Tautomers, computed (isolated molecules, 298.15 K, machine-learned potential, ±1.5 kJ/mol)

tautomer A,tautomer B,ΔH (A to B) (kJ/mol),ΔG (A to B) (kJ/mol)
CC(=O)CCCCS,C=C(O)CCCCS,50,52
CC(=O)CCCCS,CC(O)=CCCCS,33,40
Nc1cccc(C(=O)OCC(=O)O)c1,Nc1cccc(C(=O)OC=C(O)O)c1,101,102